Geometry (calculated, gas phase, Å, at the energy minimum):

20
C8H8N2O2
C 2.43 -0.33 2.72
O 3.43 -0.76 3.22
C -1.35 1.09 -0.45
H 0.75 -1.65 -0.46
C -0.64 -0.02 -0.90
N -2.37 1.36 -2.61
H 0.91 -1.78 2.66
C -0.82 -0.43 -2.21
C -1.69 0.29 -3.03
H -2.76 2.61 -1.03
H -1.85 -0.01 -4.05
N 0.54 -0.40 1.16
O 2.06 0.95 2.83
C 0.29 -0.76 -0.03
H -0.29 -1.29 -2.61
H 2.06 -1.90 1.32
H -1.24 1.44 0.57
H 1.25 1.06 2.31
C -2.19 1.74 -1.34
C 1.47 -1.20 1.93
SMILES: O=C(O)C/N=C/c1ccncc1